## Electron affinities of radicals, calculated (isolated molecules, 298.15 K, from a machine-learned potential, ±0.02 eV)

radical,anion,electron affinity (eV)
CC(C)c1ccc(C([O])=O)cn1,CC(C)c1ccc(C(=O)[O-])cn1,3.794